Bond lengths and angles of CO[C@H]1CC[C@H]2CCC[C@H]2C1, computed (gas phase, atoms numbered as in the SMILES, hydrogens last)

bond	length (Å)
C1-O2	1.408
O2-C3	1.418
C3-C4	1.523
C4-C5	1.527
C5-C6	1.525
C6-C7	1.538
C7-C8	1.547
C8-C9	1.542
C9-C10	1.528
C10-C11	1.528
C11-C3	1.515
C10-C6	1.534

angle	value (degrees)
C1-O2-C3	113.5
O2-C3-C4	112.7
O2-C3-C11	107.0
C4-C3-C11	110.2
C3-C4-C5	110.5
C4-C5-C6	112.7
C5-C6-C7	115.3
C5-C6-C10	113.6
C7-C6-C10	103.8
C6-C7-C8	105.8
C7-C8-C9	105.7
C8-C9-C10	104.6
C9-C10-C11	111.8
C9-C10-C6	102.3